# Bond dissociation enthalpy by substituent, calculated (isolated molecules, 298.15 K, ±0.4 kcal/mol)

| substituent | molecule | product | bond dissociation enthalpy (kcal/mol) |
| --- | --- | --- | --- |
| propargyl | C#CCC(N)CN | C#CC[CH]N + [CH2]N | 77.3 |
| 2-oxopropyl | CC(=O)CC(N)CN | CC(=O)C[CH]N + [CH2]N | 76.2 |
| methoxycarbonyl | COC(=O)C(N)CN | COC(=O)[CH]N + [CH2]N | 64.7 |
| H | NCCN | [CH2]N + [CH2]N | 75.9 |
| fluoromethyl | NCC(N)CF | [CH2]N + N[CH]CF | 75.3 |
| methyl | CC(N)CN | C[CH]N + [CH2]N | 76.8 |
| propynyl | CC#CC(N)CN | CC#C[CH]N + [CH2]N | 66.7 |
| nitro | NCC(N)[N+](=O)[O-] | [CH2]N + N[CH][N+](=O)[O-] | 71.0 |

| substituent | molecule | product | bond dissociation enthalpy (kcal/mol) |
| --- | --- | --- | --- |
| chloro | O=C(CCl)c1cccc(F)c1 | O=C(CCl)c1[c]ccc(F)c1 + [H] | 113.1 |
| acetoxy | CC(=O)OCC(=O)c1cccc(F)c1 | CC(=O)OCC(=O)c1[c]ccc(F)c1 + [H] | 112.7 |
| formyl | O=CCC(=O)c1cccc(F)c1 | O=CCC(=O)c1[c]ccc(F)c1 + [H] | 113.3 |
| isopropyl | CC(C)CC(=O)c1cccc(F)c1 | CC(C)CC(=O)c1[c]ccc(F)c1 + [H] | 112.7 |
| phenyl | O=C(Cc1ccccc1)c1cccc(F)c1 | O=C(Cc1ccccc1)c1[c]ccc(F)c1 + [H] | 112.6 |
| amino | NCC(=O)c1cccc(F)c1 | NCC(=O)c1[c]ccc(F)c1 + [H] | 112.7 |
| acetamido | CC(=O)NCC(=O)c1cccc(F)c1 | CC(=O)NCC(=O)c1[c]ccc(F)c1 + [H] | 113.3 |
| hydroxy | O=C(CO)c1cccc(F)c1 | O=C(CO)c1[c]ccc(F)c1 + [H] | 113.1 |

| substituent | molecule | product | bond dissociation enthalpy (kcal/mol) |
| --- | --- | --- | --- |
| H | O=C(CO)OCS | O=C(CO)O[CH]S + [H] | 97.2 |
| acetamido | CC(=O)NC(O)C(=O)OCS | CC(=O)NC(O)C(=O)O[CH]S + [H] | 96.3 |
| methyl | CC(O)C(=O)OCS | CC(O)C(=O)O[CH]S + [H] | 97.7 |
| phenyl | O=C(OCS)C(O)c1ccccc1 | O=C(O[CH]S)C(O)c1ccccc1 + [H] | 97.1 |
| cyano | N#CC(O)C(=O)OCS | N#CC(O)C(=O)O[CH]S + [H] | 97.5 |
| trifluoromethyl | O=C(OCS)C(O)C(F)(F)F | O=C(O[CH]S)C(O)C(F)(F)F + [H] | 97.4 |
| methoxy | COC(O)C(=O)OCS | COC(O)C(=O)O[CH]S + [H] | 97.1 |
| carbamoyl | NC(=O)C(O)C(=O)OCS | NC(=O)C(O)C(=O)O[CH]S + [H] | 96.9 |